**Computed geometry (isolated molecules, Å, at the energy minimum)**

**OCO/N=C/c1cnc2nccnc2c1, C9H8N4O2**

Rotational constants (GHz): 2.336, 0.236, 0.219

23
OCO/N=C/c1cnc2nccnc2c1 C9H8N4O2
N -3.1702 2.0975 0.6152
H 3.5418 -0.0592 -2.9341
C -2.0893 -0.0343 0.9358
C -4.2065 0.2170 1.6845
N 2.3836 -0.5273 -0.6620
C 1.3736 -1.0361 -0.0658
H 0.9093 1.5518 -0.7873
H 4.7053 0.1248 -1.0305
N -1.0042 1.8514 -0.1503
N -3.1727 -0.5779 1.5538
H -5.0856 -0.1835 2.1730
H -0.9290 -1.8386 1.1125
C 0.1566 -0.2562 0.1347
H 1.4106 -2.0587 0.3011
H 5.3135 -1.5358 -1.3544
C 0.0555 1.0996 -0.2998
C -4.2022 1.5543 1.2153
O 3.4284 -1.4396 -0.7234
H -5.0808 2.1734 1.3472
C 4.4816 -0.8492 -1.4669
C -0.9294 -0.8172 0.7552
C -2.0843 1.2983 0.4664
O 4.1945 -0.7544 -2.8203

**OCO/N=C\c1cnc2nccnc2c1, C9H8N4O2**

Rotational constants (GHz): 1.465, 0.306, 0.258

23
OCO/N=C\c1cnc2nccnc2c1 C9H8N4O2
C 0.2266 1.0715 4.1917
H -0.8347 0.6494 -0.3769
C 0.8569 -0.6882 -0.2815
N 1.9142 -0.9391 1.8975
H 0.2878 1.3204 5.2439
C -0.0669 0.1982 0.2272
C 1.0060 -0.0637 2.3994
H -2.0996 1.0533 -3.5450
N 1.1104 0.2261 3.7229
C 0.0012 0.5228 1.5980
N 0.2845 -0.8640 -2.7148
N -0.9079 1.3998 2.1111
H -1.4912 2.3522 3.8274
O -2.1813 -0.8857 -4.0407
O -0.7203 0.0647 -2.4910
H 2.5566 -1.9225 0.2391
H 1.7442 -1.8733 -1.8687
C 0.9604 -1.1537 -1.6638
C 1.8232 -1.2209 0.6232
C -1.4207 0.2255 -3.7181
H -1.5734 -1.5919 -4.2751
C -0.7849 1.6596 3.3878
H -0.6911 0.4595 -4.4936